Calculated proton affinities (gas phase, 298.15 K, from a machine-learned potential, ±2 kJ/mol):

**C#CC1C(=O)NC(=O)C1c1ccc(Cl)cc1**

ion formed: atom, proton affinity (kJ/mol)
C#CC1C(=O)NC(=[OH+])C1c1ccc(Cl)cc1: O, 829.1
C#CC1C(=[OH+])NC(=O)C1c1ccc(Cl)cc1: O, 825.5

**C#CCC1C(=O)NC(=O)C1Br**

C#CCC1C(=[OH+])NC(=O)C1Br: O, 827.9
C#CCC1C(=O)NC(=[OH+])C1Br: O, 818.3

**C#CCC1C(=O)NC(=O)C1C(F)(F)F**

C#CCC1C(=[OH+])NC(=O)C1C(F)(F)F: O, 810.6
C#CCC1C(=O)NC(=[OH+])C1C(F)(F)F: O, 805.8

**C#CCC1CC(=O)NC1=O**

C#CCC1CC(=O)NC1=[OH+]: O, 843.8
C#CCC1CC(=[OH+])NC1=O: O, 829.9